**Effects of one substituent, computed (gas phase)**

Length of the C=C bond:

| substituent | molecule | length of the C=C bond (Å) |
| --- | --- | --- |
| cyclopropyl | O=C=C(Cc1cccs1)C1CC1 | 1.316 |
| 4-methoxyphenyl | COc1ccc(C(=C=O)Cc2cccs2)cc1 | 1.321 |
| amino | NC(=C=O)Cc1cccs1 | 1.321 |
| fluoro | O=C=C(F)Cc1cccs1 | 1.319 |
| H | O=C=CCc1cccs1 | 1.314 |
| cyanomethyl | N#CCC(=C=O)Cc1cccs1 | 1.314 |

Length of the N-S bond:

| substituent | molecule | length of the N-S bond (Å) |
| --- | --- | --- |
| aminomethyl | NCCS(=O)(=O)NCC(=O)O | 1.637 |
| ethyl | CCCS(=O)(=O)NCC(=O)O | 1.638 |
| ethynyl | C#CCS(=O)(=O)NCC(=O)O | 1.630 |
| methylthio | CSCS(=O)(=O)NCC(=O)O | 1.634 |
| methyl | CCS(=O)(=O)NCC(=O)O | 1.636 |
| bromo | O=C(O)CNS(=O)(=O)CBr | 1.624 |
| H | CS(=O)(=O)NCC(=O)O | 1.637 |
| benzyl | O=C(O)CNS(=O)(=O)CCc1ccccc1 | 1.642 |
| carbamoyl | NC(=O)CS(=O)(=O)NCC(=O)O | 1.618 |
| formyl | O=CCS(=O)(=O)NCC(=O)O | 1.627 |
| vinyl | C=CCS(=O)(=O)NCC(=O)O | 1.638 |
| acetoxy | CC(=O)OCS(=O)(=O)NCC(=O)O | 1.631 |
| trifluoromethyl | O=C(O)CNS(=O)(=O)CC(F)(F)F | 1.623 |
| fluoro | O=C(O)CNS(=O)(=O)CF | 1.628 |
| methoxy | COCS(=O)(=O)NCC(=O)O | 1.628 |
| phenyl | O=C(O)CNS(=O)(=O)Cc1ccccc1 | 1.622 |
| carboxy | O=C(O)CNS(=O)(=O)CC(=O)O | 1.625 |
| hydroxy | O=C(O)CNS(=O)(=O)CO | 1.639 |
| hydroxymethyl | O=C(O)CNS(=O)(=O)CCO | 1.635 |
| amino | NCS(=O)(=O)NCC(=O)O | 1.645 |
| cyano | N#CCS(=O)(=O)NCC(=O)O | 1.621 |
| methoxycarbonyl | COC(=O)CS(=O)(=O)NCC(=O)O | 1.627 |
| dimethylamino | CN(C)CS(=O)(=O)NCC(=O)O | 1.627 |
| acetamido | CC(=O)NCS(=O)(=O)NCC(=O)O | 1.618 |
| isopropyl | CC(C)CS(=O)(=O)NCC(=O)O | 1.638 |
| chloro | O=C(O)CNS(=O)(=O)CCl | 1.626 |
| tert-butyl | CC(C)(C)CS(=O)(=O)NCC(=O)O | 1.640 |
| methylsulfonyl | CS(=O)(=O)CS(=O)(=O)NCC(=O)O | 1.619 |
| acetyl | CC(=O)CS(=O)(=O)NCC(=O)O | 1.626 |
| nitro | O=C(O)CNS(=O)(=O)C[N+](=O)[O-] | 1.619 |
| mercapto | O=C(O)CNS(=O)(=O)CS | 1.631 |
| cyclopropyl | O=C(O)CNS(=O)(=O)CC1CC1 | 1.645 |

Length of the N:N bond:

| substituent | molecule | length of the N:N bond (Å) |
| --- | --- | --- |
| tert-butyl | CSc1ccc(C(C)(C)C)nn1 | 1.336 |
| mercapto | CSc1ccc(S)nn1 | 1.344 |
| formyl | CSc1ccc(C=O)nn1 | 1.335 |
| carboxy | CSc1ccc(C(=O)O)nn1 | 1.334 |
| ethyl | CCc1ccc(SC)nn1 | 1.343 |
| fluoro | CSc1ccc(F)nn1 | 1.348 |
| amino | CSc1ccc(N)nn1 | 1.345 |
| dimethylamino | CSc1ccc(N(C)C)nn1 | 1.342 |
| H | CSc1cccnn1 | 1.340 |
| cyclopropyl | CSc1ccc(C2CC2)nn1 | 1.340 |
| nitro | CSc1ccc([N+](=O)[O-])nn1 | 1.336 |
| carbamoyl | CSc1ccc(C(N)=O)nn1 | 1.337 |
| acetamido | CSc1ccc(NC(C)=O)nn1 | 1.336 |
| methyl | CSc1ccc(C)nn1 | 1.344 |
| isopropyl | CSc1ccc(C(C)C)nn1 | 1.339 |
| trifluoromethyl | CSc1ccc(C(F)(F)F)nn1 | 1.337 |
| hydroxy | CSc1ccc(O)nn1 | 1.347 |
| benzyl | CSc1ccc(Cc2ccccc2)nn1 | 1.345 |
| methylthio | CSc1ccc(SC)nn1 | 1.350 |
| methoxycarbonyl | COC(=O)c1ccc(SC)nn1 | 1.335 |
| ethynyl | C#Cc1ccc(SC)nn1 | 1.335 |
| vinyl | C=Cc1ccc(SC)nn1 | 1.338 |
| acetoxy | CSc1ccc(OC(C)=O)nn1 | 1.345 |
| methylsulfonyl | CSc1ccc(S(C)(=O)=O)nn1 | 1.338 |
| phenyl | CSc1ccc(-c2ccccc2)nn1 | 1.337 |
| acetyl | CSc1ccc(C(C)=O)nn1 | 1.337 |
| chloro | CSc1ccc(Cl)nn1 | 1.345 |
| aminomethyl | CSc1ccc(CN)nn1 | 1.344 |
| cyano | CSc1ccc(C#N)nn1 | 1.331 |
| hydroxymethyl | CSc1ccc(CO)nn1 | 1.344 |
| methoxy | COc1ccc(SC)nn1 | 1.353 |
| bromo | CSc1ccc(Br)nn1 | 1.346 |